## Enthalpies of isomers (computed, isolated molecules, 298.15 K, ±0.3 kcal/mol)

### C19H23N3

| isomer | relative enthalpy (kcal/mol) |
| --- | --- |
| CN(c1ccccc1)[C@@H]1CCN[C@@H](/C=N\c2ccccc2)C1 | 2.2 |
| CN(c1ccccc1)[C@@H]1CCN[C@@H](/C=N/c2ccccc2)C1 | 1.6 |
| CN(c1ccccc1)[C@@H]1CCN[C@H](/C=N\c2ccccc2)C1 | 1.2 |
| CN(c1ccccc1)[C@@H]1CCN[C@H](/C=N/c2ccccc2)C1 | 0.0 |

### C13H14N4O4S2

| isomer | relative enthalpy (kcal/mol) |
| --- | --- |
| N#CNS(=O)(=O)[C@@]1(C=O)CCCS[C@@](O)(C#Cc2cnc[nH]2)C1 | 0.6 |
| N#CNS(=O)(=O)[C@@]1(C=O)CCCS[C@](O)(C#Cc2cnc[nH]2)C1 | 0.0 |